Calculated isomers (isolated molecules, 298.15 K, from a machine-learned potential, ±1 kJ/mol)

C8H10FNO

isomer: relative enthalpy (kJ/mol)
C=C(CC#N)CO/C=C/CF: 0.0
C=C(CC#N)CO/C=C\CF: 4.6

C13H11F2NS

C=C[C@H](S/C=C\c1ccc(C#N)cc1)C(F)F: 1.8
C=C[C@H](S/C=C/c1ccc(C#N)cc1)C(F)F: 0.0

C15H26O

C1CC[C@H]2[C@H](C1)CC[C@@H]1CCCOCC[C@H]12: 26.8
C1CC[C@H]2[C@H](C1)CC[C@H]1CCCOCC[C@H]12: 0.6
C1CC[C@H]2[C@H](C1)CC[C@H]1CCCOCC[C@@H]12: 0.0
C1CC[C@H]2[C@@H](C1)CC[C@H]1CCCOCC[C@H]12: 39.1

C14H22BFN2O4S2

CS[C@H]1C[C@@H]2CO[C@](B(O)O)([C@H](CO)n3cnc(F)c3)C[C@H]2CS1: 19.3
CS[C@H]1C[C@H]2CO[C@](B(O)O)([C@@H](CO)n3cnc(F)c3)C[C@H]2CS1: 34.3
CS[C@H]1C[C@H]2CO[C@](B(O)O)([C@H](CO)n3cnc(F)c3)C[C@@H]2CS1: 0.0
CS[C@H]1C[C@H]2CO[C@@](B(O)O)([C@H](CO)n3cnc(F)c3)C[C@H]2CS1: 24.6

C11H12N4O3S

Nc1ccc(Cc2onc([C@H](O)S)c2/C=N\O)cn1: 17.7
Nc1ccc(Cc2onc([C@H](O)S)c2/C=N/O)cn1: 0.0

C12H11Cl

CC#C[C@H]1C[C@H]1c1ccc(Cl)cc1: 0.0
CC#C[C@H]1C[C@@H]1c1ccc(Cl)cc1: 0.2

C12H20Si

C=C(C)[C@@H]1C=C[C@@H]([Si](C)(C)C)C=C1: 0.0
C=C(C)[C@@H]1C=C[C@H]([Si](C)(C)C)C=C1: 1.9

C5H5F3O2S

O=C(/C=C/[C@H](O)S)C(F)(F)F: 0.0
O=C(/C=C\[C@H](O)S)C(F)(F)F: 9.9